# Vibrations (computed, isolated molecules, harmonic)

## ONc1ncoc1NC[C@H]1CCC[C@@H]2CC[C@H]21, C12H19N3O2

Harmonic vibrations (cm^-1): 4, 43, 47, 75, 106, 132, 163, 197, 212, 232, 257, 275, 302, 353, 359, 383, 424, 455, 482, 518, 549, 568, 634, 652, 662, 725, 754, 773, 790, 799, 813, 841, 850, 858, 907, 916, 937, 940, 965, 977, 1004, 1005, 1015, 1026, 1072, 1084, 1107, 1113, 1116, 1136, 1164, 1183, 1186, 1201, 1225, 1240, 1254, 1262, 1265, 1292, 1297, 1303, 1312, 1316, 1345, 1360, 1366, 1375, 1380, 1402, 1416, 1433, 1448, 1467, 1479, 1486, 1492, 1494, 1503, 1504, 1508, 1569, 1715, 2995, 3010, 3015, 3022, 3026, 3028, 3049, 3061, 3063, 3068, 3075, 3081, 3104, 3111, 3128, 3288, 3523, 3568, 3818
Zero-point energy: 195.7 kcal/mol
Entropy at 298.15 K (vibrations below 60 cm^-1 counted as 60): 521.4 J/(mol K)
Rotational constants (GHz): 0.843, 0.302, 0.251

## ONc1ncon1, C2H3N3O2

Harmonic vibrations (cm^-1): 120, 218, 268, 364, 491, 606, 666, 768, 846, 915, 918, 974, 1044, 1072, 1168, 1305, 1346, 1421, 1506, 1553, 1647, 3276, 3561, 3820
Zero-point energy: 42.7 kcal/mol
Entropy at 298.15 K (vibrations below 60 cm^-1 counted as 60): 321.7 J/(mol K)
Rotational constants (GHz): 8.190, 2.112, 1.704

## ONc1nn[nH]n1, CH3N5O

Harmonic vibrations (cm^-1): 84, 210, 290, 386, 481, 568, 686, 730, 793, 906, 1031, 1051, 1073, 1160, 1182, 1272, 1332, 1406, 1473, 1539, 1596, 3550, 3668, 3825
Zero-point energy: 43.3 kcal/mol
Entropy at 298.15 K (vibrations below 60 cm^-1 counted as 60): 324.0 J/(mol K)
Rotational constants (GHz): 8.281, 2.111, 1.730